**Computed conformers (gas phase, atoms numbered as in the SMILES, hydrogens last, ±0.4 kJ/mol)**

COC(=O)c1cncc(CN)c1

| conformer | shape | relative energy (kJ/mol) |
| --- | --- | --- |
| 1 | C1-O2-C3-O4 0°; O2-C3-C5-C6 2°; C8-C9-C10-N11 -127°; C9-C10-N11-H20 -177° | 0.0 |
| 2 | C1-O2-C3-O4 0°; O2-C3-C5-C6 -178°; C8-C9-C10-N11 -131°; C9-C10-N11-H20 66° | 0.2 |
| 3 | C1-O2-C3-O4 0°; O2-C3-C5-C6 1°; C8-C9-C10-N11 49°; C9-C10-N11-H20 67° | 0.3 |
| 4 | C1-O2-C3-O4 0°; O2-C3-C5-C6 -1°; C8-C9-C10-N11 -98°; C9-C10-N11-H20 -59° | 0.5 |
| 5 | C1-O2-C3-O4 0°; O2-C3-C5-C6 180°; C8-C9-C10-N11 -48°; C9-C10-N11-H20 175° | 2.1 |

C=CCC(=O)/C=C(/O)CC

| conformer | shape | relative energy (kJ/mol) |
| --- | --- | --- |
| 1 | C1-C2-C3-C4 -118°; C2-C3-C4-O5 -109°; C3-C4-C6-C7 174°; C6-C7-O8-H17 -2°; C6-C7-C9-C10 88° | 0.0 |
| 2 | C1-C2-C3-C4 -120°; C2-C3-C4-O5 -117°; C3-C4-C6-C7 -174°; C6-C7-O8-H17 2°; C6-C7-C9-C10 -88° | 0.4 |
| 3 | C1-C2-C3-C4 128°; C2-C3-C4-O5 6°; C3-C4-C6-C7 -173°; C6-C7-O8-H17 2°; C6-C7-C9-C10 -88° | 1.1 |
| 4 | C1-C2-C3-C4 113°; C2-C3-C4-O5 -111°; C3-C4-C6-C7 -170°; C6-C7-O8-H17 3°; C6-C7-C9-C10 -88° | 2.7 |
| 5 | C1-C2-C3-C4 117°; C2-C3-C4-O5 104°; C3-C4-C6-C7 -172°; C6-C7-O8-H17 -177°; C6-C7-C9-C10 -91° | 4.4 |

c1nnc2c(n1)CN[C@H]1CCCC[C@]21Cc1cnsc1

| conformer | shape | relative energy (kJ/mol) |
| --- | --- | --- |
| 1 | C13-C14-C15-C16 -156°; C14-C15-C16-C17 -96°; N8 on C9 equatorial; C15 on C14 axial; C4 on C14 equatorial | 0.0 |
| 2 | C13-C14-C15-C16 -68°; C14-C15-C16-C17 -92°; N8 on C9 equatorial; C15 on C14 axial; C4 on C14 equatorial | 1.8 |
| 3 | C13-C14-C15-C16 -38°; C14-C15-C16-C17 120°; N8 on C9 equatorial; C15 on C14 axial; C4 on C14 equatorial | 4.7 |
| 4 | C13-C14-C15-C16 -58°; C14-C15-C16-C17 90°; N8 on C9 equatorial; C15 on C14 axial; C4 on C14 equatorial | 5.5 |

c1nnc2c(n1)CN[C@H]1CCCC[C@@]21Cc1cnsc1

| conformer | shape | relative energy (kJ/mol) |
| --- | --- | --- |
| 1 | C13-C14-C15-C16 -66°; C14-C15-C16-C17 -89°; N8 on C9 equatorial; C15 on C14 equatorial; C4 on C14 axial | 0.0 |
| 2 | C13-C14-C15-C16 175°; C14-C15-C16-C17 -73°; N8 on C9 equatorial; C15 on C14 equatorial; C4 on C14 axial | 3.6 |
| 3 | C13-C14-C15-C16 -62°; C14-C15-C16-C17 93°; N8 on C9 equatorial; C15 on C14 equatorial; C4 on C14 axial | 5.3 |
| 4 | C13-C14-C15-C16 61°; C14-C15-C16-C17 -91°; N8 on C9 equatorial; C15 on C14 equatorial; C4 on C14 axial | 6.2 |
| 5 | C13-C14-C15-C16 149°; C14-C15-C16-C17 -86°; N8 on C9 equatorial; C15 on C14 equatorial; C4 on C14 axial | 6.9 |

CSCNC(=O)c1cccc(SC)c1

| conformer | shape | relative energy (kJ/mol) |
| --- | --- | --- |
| 1 | C1-S2-C3-N4 66°; S2-C3-N4-C5 -102°; C3-N4-C5-O6 -6°; N4-C5-C7-C8 23°; C10-C11-S12-C13 180° | 0.0 |
| 2 | C1-S2-C3-N4 66°; S2-C3-N4-C5 -107°; C3-N4-C5-O6 -9°; N4-C5-C7-C8 -26°; C10-C11-S12-C13 -177° | 0.7 |
| 3 | C1-S2-C3-N4 -65°; S2-C3-N4-C5 104°; C3-N4-C5-O6 8°; N4-C5-C7-C8 -154°; C10-C11-S12-C13 1° | 3.3 |
| 4 | C1-S2-C3-N4 65°; S2-C3-N4-C5 -103°; C3-N4-C5-O6 -6°; N4-C5-C7-C8 -160°; C10-C11-S12-C13 -51° | 6.0 |
| 5 | C1-S2-C3-N4 65°; S2-C3-N4-C5 -102°; C3-N4-C5-O6 -6°; N4-C5-C7-C8 -158°; C10-C11-S12-C13 -110° | 6.7 |

O=CCP

| conformer | shape | relative energy (kJ/mol) |
| --- | --- | --- |
| 1 | O1-C2-C3-P4 -105°; C2-C3-P4-H8 -49° | 0.0 |
| 2 | O1-C2-C3-P4 -1°; C2-C3-P4-H8 -48° | 7.5 |
| 3 | O1-C2-C3-P4 9°; C2-C3-P4-H8 -165° | 8.1 |